Conformers, computed (isolated molecules, atoms numbered as in the SMILES, hydrogens last, from a machine-learned potential, ±0.4 kJ/mol)

O=C(Nc1ncn[nH]1)[C@@H]1CCCCC[C@@H]2CCCC[C@@H]21

conformer	shape	relative energy (kJ/mol)
1	O1-C2-N3-C4 1°; C2-N3-C4-N5 179°; O1-C2-C9-C10 72°; C14 on C15 equatorial; C9 on C20 axial; hydrogen bond N8-H···O1 2.11 Å	0.0
2	O1-C2-N3-C4 3°; C2-N3-C4-N5 177°; O1-C2-C9-C10 21°; C14 on C15 equatorial; C9 on C20 axial; hydrogen bond N8-H···O1 2.11 Å	3.4
3	O1-C2-N3-C4 2°; C2-N3-C4-N5 179°; O1-C2-C9-C10 25°; hydrogen bond N8-H···O1 2.11 Å	4.8
4	O1-C2-N3-C4 2°; C2-N3-C4-N5 179°; O1-C2-C9-C10 20°; hydrogen bond N8-H···O1 2.11 Å	8.6

O=C(Nc1ncn[nH]1)[C@@H]1CCCCC[C@H]2CCCC[C@H]21

conformer	shape	relative energy (kJ/mol)
1	O1-C2-N3-C4 -1°; C2-N3-C4-N5 -180°; O1-C2-C9-C10 71°; C14 on C15 axial; C9 on C20 equatorial; hydrogen bond N8-H···O1 2.10 Å	0.0
2	O1-C2-N3-C4 1°; C2-N3-C4-N5 179°; O1-C2-C9-C10 68°; C14 on C15 axial; C9 on C20 equatorial; hydrogen bond N8-H···O1 2.10 Å	0.0
3	O1-C2-N3-C4 -3°; C2-N3-C4-N5 -177°; O1-C2-C9-C10 124°; C14 on C15 axial; C9 on C20 equatorial; hydrogen bond N8-H···O1 2.12 Å	18.6
4	O1-C2-N3-C4 2°; C2-N3-C4-N5 179°; O1-C2-C9-C10 49°; C14 on C15 axial; C9 on C20 equatorial; hydrogen bond N8-H···O1 2.10 Å	26.8
5	O1-C2-N3-C4 1°; C2-N3-C4-N5 -179°; O1-C2-C9-C10 17°; C14 on C15 axial; C9 on C20 equatorial; hydrogen bond N8-H···O1 2.11 Å	30.9

O=C(Nc1ncn[nH]1)[C@@H]1CCc2ccccc2C1

conformer	shape	relative energy (kJ/mol)
1	O1-C2-N3-C4 -1°; C2-N3-C4-N5 -180°; O1-C2-C9-C10 71°; hydrogen bond N8-H···O1 2.11 Å	0.0
2	O1-C2-N3-C4 -2°; C2-N3-C4-N5 -178°; O1-C2-C9-C10 77°; hydrogen bond N8-H···O1 2.11 Å	0.1
3	O1-C2-N3-C4 -1°; C2-N3-C4-N5 -179°; O1-C2-C9-C10 -165°; hydrogen bond N8-H···O1 2.10 Å	3.3
4	O1-C2-N3-C4 1°; C2-N3-C4-N5 -180°; O1-C2-C9-C10 -99°; hydrogen bond N8-H···O1 2.10 Å	5.6

O=C(Nc1ncn[nH]1)N(/C=N/O)[C@@H]1CC[C@@H](F)[C@@H](F)C1

conformer	shape	relative energy (kJ/mol)
1	O1-C2-N3-C4 1°; C2-N3-C4-N5 179°; O1-C2-N9-C10 -176°; C2-N9-C10-N11 -4°; C10-N11-O12-H25 -180°; N9 on C13 equatorial; F17 on C16 equatorial; F19 on C18 axial; hydrogen bond N3-H···N11 1.85 Å; hydrogen bond N8-H···O1 2.10 Å	0.0
2	O1-C2-N3-C4 2°; C2-N3-C4-N5 -177°; O1-C2-N9-C10 -164°; C2-N9-C10-N11 -165°; C10-N11-O12-H25 179°; N9 on C13 equatorial; F17 on C16 equatorial; F19 on C18 axial; hydrogen bond N8-H···O1 2.11 Å	13.7
3	O1-C2-N3-C4 0°; C2-N3-C4-N5 -177°; O1-C2-N9-C10 12°; C2-N9-C10-N11 169°; C10-N11-O12-H25 180°; N9 on C13 equatorial; F17 on C16 equatorial; F19 on C18 axial; hydrogen bond N8-H···O1 2.10 Å	14.2
4	O1-C2-N3-C4 2°; C2-N3-C4-N5 -178°; O1-C2-N9-C10 -163°; C2-N9-C10-N11 -163°; C10-N11-O12-H25 -178°; N9 on C13 equatorial; F17 on C16 equatorial; F19 on C18 axial; hydrogen bond N8-H···O1 2.11 Å	15.4

O=C(Nc1ncn[nH]1)N(/C=N/O)[C@@H]1CC[C@@H](F)[C@H](F)C1

conformer	shape	relative energy (kJ/mol)
1	O1-C2-N3-C4 0°; C2-N3-C4-N5 179°; O1-C2-N9-C10 179°; C2-N9-C10-N11 1°; C10-N11-O12-H25 179°; N9 on C13 equatorial; F17 on C16 equatorial; F19 on C18 equatorial; hydrogen bond N3-H···N11 1.84 Å; hydrogen bond N8-H···O1 2.10 Å	0.0
2	O1-C2-N3-C4 -4°; C2-N3-C4-N5 180°; O1-C2-N9-C10 155°; C2-N9-C10-N11 178°; C10-N11-O12-H25 -180°; N9 on C13 equatorial; F17 on C16 equatorial; F19 on C18 equatorial; hydrogen bond N8-H···O1 2.13 Å	16.9
3	O1-C2-N3-C4 -1°; C2-N3-C4-N5 -179°; O1-C2-N9-C10 179°; C2-N9-C10-N11 2°; C10-N11-O12-H25 -180°; hydrogen bond N3-H···N11 1.84 Å; hydrogen bond N8-H···O1 2.10 Å	17.2
4	O1-C2-N3-C4 -1°; C2-N3-C4-N5 -179°; O1-C2-N9-C10 1°; C2-N9-C10-N11 179°; C10-N11-O12-H25 180°; N9 on C13 equatorial; F17 on C16 equatorial; F19 on C18 equatorial; hydrogen bond N8-H···O1 2.12 Å	19.5
5	O1-C2-N3-C4 0°; C2-N3-C4-N5 -180°; O1-C2-N9-C10 -179°; C2-N9-C10-N11 -2°; C10-N11-O12-H25 -180°; hydrogen bond N3-H···N11 1.83 Å; hydrogen bond N8-H···O1 2.10 Å	21.5

O=C(Nc1ncn[nH]1)N(/C=N/O)[C@@H]1CC[C@H](F)[C@H](F)C1

conformer	shape	relative energy (kJ/mol)
1	O1-C2-N3-C4 0°; C2-N3-C4-N5 179°; O1-C2-N9-C10 -180°; C2-N9-C10-N11 0°; C10-N11-O12-H25 180°; N9 on C13 equatorial; F17 on C16 axial; F19 on C18 equatorial; hydrogen bond N3-H···N11 1.84 Å; hydrogen bond N8-H···O1 2.10 Å	0.0
2	O1-C2-N3-C4 0°; C2-N3-C4-N5 -180°; O1-C2-N9-C10 180°; C2-N9-C10-N11 0°; C10-N11-O12-H25 -179°; N9 on C13 equatorial; F17 on C16 axial; F19 on C18 equatorial; hydrogen bond N3-H···N11 1.84 Å; hydrogen bond N8-H···O1 2.10 Å	9.7
3	O1-C2-N3-C4 -1°; C2-N3-C4-N5 -180°; O1-C2-N9-C10 177°; C2-N9-C10-N11 5°; C10-N11-O12-H25 -179°; hydrogen bond N3-H···N11 1.84 Å; hydrogen bond N8-H···O1 2.10 Å	22.7
4	O1-C2-N3-C4 2°; C2-N3-C4-N5 -178°; O1-C2-N9-C10 15°; C2-N9-C10-N11 169°; C10-N11-O12-H25 180°; N9 on C13 equatorial; F17 on C16 axial; F19 on C18 equatorial; hydrogen bond N8-H···O1 2.11 Å	23.7